Enthalpies of isomers of C11H19NO, computed (gas phase, 298.15 K, from a machine-learned potential, ±0.01 eV)

isomer: relative enthalpy (eV)
- C1CC[C@@H]2CN[C@@H]3CC[C@H]3[C@H]2OC1: 0.410
- C1CC[C@@H]2CN[C@@H]3CC[C@H]3[C@@H]2OC1: 0.341
- C1CC[C@@H]2CN[C@@H]3CC[C@@H]3[C@@H]2OC1: 0.055
- C1CC[C@@H]2CN[C@@H]3CC[C@@H]3[C@H]2OC1: 0.000